Conformers (computed, isolated molecules, atoms numbered as in the SMILES, hydrogens last, from a machine-learned potential, ±0.4 kJ/mol):

**COC(=O)c1ccccc1/N=C/[C@]12CCC[C@@H](C)[C@@]1(CP(C)C)N2**

conformer: shape | relative energy (kJ/mol)
1: C1-O2-C3-O4 -2°; O2-C3-C5-C6 149°; C9-C10-N11-C12 -46°; N11-C12-C13-C14 -132°; C17-C19-C20-P21 -68° | 0.00
2: C1-O2-C3-O4 0°; O2-C3-C5-C6 -140°; C9-C10-N11-C12 -52°; N11-C12-C13-C14 -143°; C17-C19-C20-P21 -61°; hydrogen bond N24-H···N11 2.28 Å | 2.12
3: C1-O2-C3-O4 0°; O2-C3-C5-C6 -1°; C9-C10-N11-C12 98°; N11-C12-C13-C14 25°; C17-C19-C20-P21 139° | 12.12
4: C1-O2-C3-O4 -1°; O2-C3-C5-C6 -18°; C9-C10-N11-C12 -110°; N11-C12-C13-C14 24°; C17-C19-C20-P21 -53° | 13.91
5: C1-O2-C3-O4 1°; O2-C3-C5-C6 27°; C9-C10-N11-C12 60°; N11-C12-C13-C14 -142°; C17-C19-C20-P21 79°; hydrogen bond N24-H···N11 2.24 Å | 14.18

**CO/C(CB(O)O)=N/COC(F)(F)F**

1: C1-O2-C3-C4 179°; O2-C3-C4-B5 -73°; C3-C4-B5-O6 -141°; C4-B5-O6-H20 -179°; C4-B5-O7-H21 -1° | 0.00
2: C1-O2-C3-C4 178°; O2-C3-C4-B5 -86°; C3-C4-B5-O6 -3°; C4-B5-O6-H20 -5°; C4-B5-O7-H21 179° | 2.12
3: C1-O2-C3-C4 175°; O2-C3-C4-B5 -92°; C3-C4-B5-O6 -147°; C4-B5-O6-H20 8°; C4-B5-O7-H21 180° | 6.72

**CO/C(CB(O)O)=N\COC(F)(F)F**

1: C1-O2-C3-C4 -2°; O2-C3-C4-B5 -178°; C3-C4-B5-O6 178°; C4-B5-O6-H20 180°; C4-B5-O7-H21 1°; hydrogen bond O7-H···N8 1.85 Å | 0.00
2: C1-O2-C3-C4 -1°; O2-C3-C4-B5 180°; C3-C4-B5-O6 0°; C4-B5-O6-H20 0°; C4-B5-O7-H21 -180°; hydrogen bond O6-H···N8 1.83 Å | 6.62
3: C1-O2-C3-C4 1°; O2-C3-C4-B5 90°; C3-C4-B5-O6 141°; C4-B5-O6-H20 180°; C4-B5-O7-H21 176° | 44.37

**CS(=O)(=O)c1[nH]ccc1C(=O)B(O)O**

1: C1-S2-C5-N6 -118°; C8-C9-C10-O11 167°; C9-C10-B12-O13 -179°; C10-B12-O13-H21 0°; C10-B12-O14-H22 -180°; hydrogen bond O13-H···O11 2.18 Å | 0.00
2: C1-S2-C5-N6 -91°; C8-C9-C10-O11 -24°; C9-C10-B12-O13 -33°; C10-B12-O13-H21 -174°; C10-B12-O14-H22 1° | 9.50
3: C1-S2-C5-N6 -116°; C8-C9-C10-O11 9°; C9-C10-B12-O13 12°; C10-B12-O13-H21 4°; C10-B12-O14-H22 -4°; hydrogen bond O13-H···O4 1.77 Å; hydrogen bond O14-H···O11 2.08 Å | 12.16
4: C1-S2-C5-N6 -115°; C8-C9-C10-O11 152°; C9-C10-B12-O13 168°; C10-B12-O13-H21 3°; C10-B12-O14-H22 -4°; hydrogen bond O13-H···O11 2.27 Å | 13.46
5: C1-S2-C5-N6 -98°; C8-C9-C10-O11 5°; C9-C10-B12-O13 105°; C10-B12-O13-H21 180°; C10-B12-O14-H22 -176° | 28.39

**COC(=O)C/C=N\CC#N**

1: C1-O2-C3-O4 -1°; O2-C3-C5-C6 159°; C3-C5-C6-N7 -161°; C6-N7-C8-C9 -62° | 0.00
2: C1-O2-C3-O4 0°; O2-C3-C5-C6 -180°; C3-C5-C6-N7 -165°; C6-N7-C8-C9 -65° | 0.36
3: C1-O2-C3-O4 -1°; O2-C3-C5-C6 -92°; C3-C5-C6-N7 -87°; C6-N7-C8-C9 -77° | 0.92
4: C1-O2-C3-O4 1°; O2-C3-C5-C6 79°; C3-C5-C6-N7 -100°; C6-N7-C8-C9 -74° | 2.70

18
COC(=O)C/C=N\CC#N conformer 1, 0.00 kJ/mol
C -0.650 3.431 0.197
O -0.420 2.058 0.545
C -0.054 1.281 -0.480
O 0.053 1.668 -1.615
C 0.228 -0.125 -0.013
C 0.147 -1.117 -1.139
N 0.004 -2.378 -1.051
C -0.109 -2.972 0.281
C 1.087 -2.756 1.105
N 2.037 -2.552 1.732
H -0.922 3.922 1.123
H -1.454 3.504 -0.531
H 0.252 3.867 -0.222
H -0.436 -0.376 0.814
H 1.240 -0.132 0.405
H 0.222 -0.702 -2.139
H -0.254 -4.043 0.167
H -0.973 -2.577 0.821

18
COC(=O)C/C=N\CC#N conformer 2, 0.36 kJ/mol
C 1.071 2.865 -1.729
O 0.960 1.820 -0.752
C 0.037 0.893 -1.034
O -0.658 0.911 -2.016
C 0.000 -0.159 0.047
C -1.019 -1.226 -0.231
N -1.472 -2.091 0.586
C -0.986 -2.054 1.965
C 0.449 -2.349 2.066
N 1.583 -2.567 2.110
H 1.308 2.445 -2.702
H 1.873 3.503 -1.379
H 0.137 3.417 -1.795
H 0.997 -0.598 0.135
H -0.181 0.337 1.003
H -1.406 -1.264 -1.244
H -1.167 -1.082 2.430
H -1.527 -2.801 2.540

18
COC(=O)C/C=N\CC#N conformer 3, 0.92 kJ/mol
C -1.874 -1.523 -2.171
O -1.779 -0.929 -0.868
C -0.531 -0.808 -0.405
O 0.449 -1.175 -1.003
C -0.500 -0.105 0.932
C -0.307 1.380 0.700
N 0.788 2.011 0.571
C 2.038 1.244 0.643
C 2.365 0.905 2.032
N 2.589 0.625 3.131
H -1.474 -2.533 -2.152
H -2.931 -1.532 -2.407
H -1.320 -0.930 -2.894
H -1.442 -0.264 1.450
H 0.313 -0.521 1.520
H -1.213 1.972 0.616
H 2.836 1.864 0.245
H 1.994 0.322 0.060

18
COC(=O)C/C=N\CC#N conformer 4, 2.70 kJ/mol
C -1.503 -0.063 -2.411
O -0.575 -0.131 -1.318
C -0.748 -1.189 -0.508
O -1.591 -2.029 -0.673
C 0.228 -1.143 0.645
C -0.275 -0.165 1.682
N 0.089 1.035 1.883
C 1.125 1.599 1.013
C 2.451 1.056 1.327
N 3.485 0.599 1.570
H -1.413 -0.948 -3.034
H -2.520 0.008 -2.033
H -1.235 0.828 -2.965
H 0.264 -2.137 1.083
H 1.215 -0.874 0.280
H -1.064 -0.538 2.330
H 1.152 2.674 1.173
H 0.916 1.416 -0.043

**C=C(C)[C@H]1CC[C@@H](CC(C)=O)C1=O**

1: C1-C2-C4-C5 -13°; C6-C7-C8-C9 -168°; C7-C8-C9-C10 -136° | 0.00
2: C1-C2-C4-C5 -105°; C6-C7-C8-C9 -73°; C7-C8-C9-C10 174° | 1.82
3: C1-C2-C4-C5 119°; C6-C7-C8-C9 -74°; C7-C8-C9-C10 178° | 2.44
4: C1-C2-C4-C5 -9°; C6-C7-C8-C9 -75°; C7-C8-C9-C10 179° | 2.63
5: C1-C2-C4-C5 -11°; C6-C7-C8-C9 60°; C7-C8-C9-C10 -175° | 3.00